## Heats of reaction (computed, gas phase, 298.15 K, machine-learned potential, ±2 kJ/mol)

reaction: reaction enthalpy (kJ/mol); ΔG (kJ/mol)
CCNCN + ClCl -> NCNCCCl + Cl: -122; -121
CCNCN + ClCl -> CCNC(N)Cl + Cl: -157; -156
CCNCN + C -> CC + CNCN: 18; 16
CCNCN(C)C + ClCl -> CC(Cl)NCN(C)C + Cl: -157; -153
CCNCN(C)C + C -> CC + CNCN(C)C: 19; 16
CCNCNC(C)=O + ClCl -> CC(=O)NCNC(C)Cl + Cl: -161; -155
CCNCNC(C)=O + C -> CC + CNCNC(C)=O: 18; 16
CCNCNC(C)=O + O -> CC(=O)O + CCNCN: 22; 18
CCNCNC(C)=O + C -> CC + CCNCNC=O: 37; 37